## Calculated geometry and vibrations (gas phase, Å, at the energy minimum)

### CS(=O)(=O)CC(=N)c1ccc(F)cc1, C9H10FNO2S

24
CS(=O)(=O)CC(=N)c1ccc(F)cc1
C 1.029 0.415 3.424
S 0.542 -0.972 2.454
O 1.609 -1.283 1.544
O 0.034 -1.987 3.328
C -0.847 -0.383 1.494
C -0.489 0.671 0.475
N -0.359 1.866 0.909
C -0.347 0.268 -0.946
C -0.761 1.146 -1.952
C -0.627 0.811 -3.291
C -0.065 -0.414 -3.608
F 0.069 -0.746 -4.899
C 0.355 -1.309 -2.641
C 0.200 -0.967 -1.304
H 0.231 0.654 4.120
H 1.920 0.090 3.956
H 1.241 1.253 2.770
H -1.251 -1.290 1.046
H -1.565 0.017 2.207
H -0.091 2.492 0.151
H -1.218 2.090 -1.686
H -0.957 1.471 -4.079
H 0.795 -2.249 -2.936
H 0.550 -1.644 -0.538

Vibrational wavenumbers, cm⁻¹: 40, 46, 79, 99, 154, 168, 197, 236, 270, 284, 343, 367, 408, 422, 440, 472, 498, 509, 561, 621, 648, 700, 729, 751, 805, 834, 845, 861, 917, 941, 968, 981, 988, 994, 1017, 1034, 1122, 1153, 1183, 1192, 1219, 1264, 1275, 1315, 1333, 1357, 1374, 1394, 1439, 1452, 1457, 1464, 1554, 1632, 1655, 1665, 3066, 3082, 3149, 3172, 3184, 3189, 3204, 3220, 3220, 3453
Zero-point energy: 477 kJ/mol
Entropy at 298.15 K (vibrations below 60 cm^-1 counted as 60): 476.3 J/(mol K)
Rotational constants (GHz): 1.525, 0.306, 0.272

### COCc1cccc(/C=C/P(C)C)c1, C12H17OP

31
COCc1cccc(/C=C/P(C)C)c1
C 2.334 -1.078 2.679
O 3.004 -0.678 1.502
C 3.007 -1.691 0.523
C 1.657 -1.923 -0.113
C 1.289 -3.196 -0.547
C 0.071 -3.391 -1.186
C -0.792 -2.319 -1.378
C -0.451 -1.040 -0.930
C -1.407 0.057 -1.131
C -1.326 1.295 -0.622
P -2.603 2.539 -0.943
C -2.949 3.045 0.792
C -1.522 3.950 -1.417
C 0.787 -0.857 -0.307
H 2.813 -1.958 3.118
H 2.396 -0.250 3.378
H 1.283 -1.309 2.486
H 3.376 -2.632 0.948
H 3.720 -1.365 -0.235
H 1.958 -4.031 -0.387
H -0.210 -4.377 -1.527
H -1.744 -2.471 -1.869
H -2.267 -0.186 -1.747
H -0.486 1.570 0.014
H -3.569 3.941 0.787
H -2.031 3.253 1.345
H -3.499 2.254 1.299
H -0.726 4.114 -0.689
H -1.078 3.758 -2.392
H -2.125 4.855 -1.489
H 1.089 0.123 0.039

Vibrational wavenumbers, cm⁻¹: 15, 29, 54, 60, 80, 100, 149, 192, 196, 206, 221, 234, 240, 273, 288, 319, 370, 433, 448, 454, 539, 590, 626, 688, 702, 721, 754, 783, 811, 825, 843, 892, 908, 928, 932, 961, 967, 977, 992, 1003, 1016, 1034, 1112, 1148, 1173, 1185, 1186, 1222, 1228, 1275, 1295, 1313, 1324, 1329, 1343, 1347, 1398, 1466, 1467, 1472, 1476, 1482, 1484, 1496, 1500, 1516, 1519, 1627, 1653, 1662, 2995, 3002, 3023, 3026, 3063, 3083, 3106, 3111, 3111, 3130, 3130, 3138, 3142, 3171, 3178, 3190, 3200
Zero-point energy: 684 kJ/mol
Entropy at 298.15 K (vibrations below 60 cm^-1 counted as 60): 535.3 J/(mol K)
Rotational constants (GHz): 0.904, 0.279, 0.233

### COCc1cccc(/C=C\P(C)C)c1, C12H17OP

31
COCc1cccc(/C=C\P(C)C)c1
C -0.499 1.748 2.754
O -1.579 0.954 3.194
C -1.570 -0.332 2.603
C -1.801 -0.294 1.114
C -2.977 0.261 0.606
C -3.192 0.297 -0.764
C -2.234 -0.212 -1.635
C -1.037 -0.743 -1.150
C -0.047 -1.254 -2.107
C 1.288 -1.343 -1.967
P 2.351 -0.845 -0.578
C 2.002 0.960 -0.499
C 3.945 -0.793 -1.488
C -0.845 -0.786 0.236
H -0.574 1.974 1.688
H -0.534 2.675 3.319
H 0.457 1.247 2.940
H -2.368 -0.883 3.099
H -0.619 -0.835 2.812
H -3.715 0.661 1.290
H -4.107 0.718 -1.158
H -2.408 -0.188 -2.703
H -0.467 -1.580 -3.053
H 1.826 -1.790 -2.799
H 1.008 1.132 -0.091
H 2.066 1.422 -1.484
H 2.731 1.423 0.166
H 3.878 -0.194 -2.396
H 4.711 -0.372 -0.839
H 4.247 -1.807 -1.749
H 0.062 -1.223 0.638

Vibrational wavenumbers, cm⁻¹: 24, 30, 58, 74, 97, 139, 159, 169, 187, 209, 228, 244, 246, 268, 281, 377, 421, 426, 470, 488, 538, 625, 643, 682, 700, 716, 729, 739, 773, 827, 834, 895, 919, 923, 937, 940, 960, 970, 984, 998, 1015, 1033, 1112, 1144, 1171, 1185, 1187, 1218, 1224, 1268, 1299, 1313, 1328, 1336, 1350, 1392, 1403, 1465, 1468, 1472, 1477, 1481, 1482, 1496, 1501, 1517, 1519, 1619, 1647, 1654, 2994, 2999, 3029, 3033, 3057, 3098, 3118, 3120, 3120, 3129, 3136, 3142, 3144, 3161, 3173, 3183, 3199
Zero-point energy: 685 kJ/mol
Entropy at 298.15 K (vibrations below 60 cm^-1 counted as 60): 525.1 J/(mol K)
Rotational constants (GHz): 0.862, 0.398, 0.302

### CN(COc1nnno1)c1cccnn1, C7H8N6O2

23
CN(COc1nnno1)c1cccnn1
C -0.691 1.400 0.920
N -0.681 0.042 0.404
C -1.478 -0.309 -0.700
O -0.772 -0.180 -1.993
C -0.778 1.006 -2.526
N -1.337 2.105 -2.091
N -1.028 3.021 -3.061
N -0.350 2.536 -3.989
O -0.146 1.149 -3.674
C 0.269 -0.856 0.863
C 1.176 -0.507 1.880
C 2.052 -1.483 2.285
C 1.977 -2.730 1.663
N 1.109 -3.002 0.699
N 0.261 -2.063 0.293
H -0.830 1.395 2.001
H -1.511 1.938 0.458
H 0.232 1.933 0.684
H -2.357 0.326 -0.745
H -1.718 -1.363 -0.681
H 1.187 0.478 2.318
H 2.780 -1.297 3.060
H 2.634 -3.542 1.935

Vibrational wavenumbers, cm⁻¹: 17, 39, 57, 82, 131, 154, 184, 244, 293, 301, 370, 389, 416, 506, 529, 554, 613, 638, 675, 685, 734, 758, 779, 791, 817, 900, 927, 979, 1002, 1008, 1028, 1044, 1065, 1081, 1125, 1140, 1158, 1187, 1197, 1233, 1298, 1346, 1399, 1409, 1422, 1446, 1452, 1466, 1474, 1495, 1513, 1537, 1602, 1628, 1638, 3027, 3091, 3126, 3172, 3200, 3212, 3214, 3231
Zero-point energy: 444 kJ/mol
Entropy at 298.15 K (vibrations below 60 cm^-1 counted as 60): 470.4 J/(mol K)
Rotational constants (GHz): 1.557, 0.317, 0.296

### C1CO[C@@H]2[C@@H](C1)CN[C@@H]1CCC[C@H]21, C11H19NO

32
C1CO[C@@H]2[C@@H](C1)CN[C@@H]1CCC[C@H]21
C -1.261 1.442 2.650
C -1.815 2.062 1.378
O -0.975 1.823 0.261
C -0.821 0.432 0.025
C -0.167 -0.267 1.210
C -1.025 -0.052 2.449
C 0.045 -1.727 0.852
N 0.907 -1.800 -0.320
C 0.278 -1.242 -1.514
C 1.303 -1.161 -2.636
C 2.182 0.047 -2.266
C 1.302 0.950 -1.368
C -0.055 0.234 -1.267
H -1.955 1.624 3.472
H -0.317 1.932 2.898
H -1.898 3.144 1.467
H -2.815 1.656 1.173
H -1.824 -0.011 -0.099
H 0.814 0.185 1.374
H -1.986 -0.559 2.314
H -0.550 -0.493 3.328
H 0.527 -2.252 1.678
H -0.937 -2.202 0.685
H 1.178 -2.758 -0.501
H -0.621 -1.805 -1.804
H 1.874 -2.084 -2.741
H 0.782 -0.985 -3.579
H 3.061 -0.283 -1.717
H 2.530 0.571 -3.154
H 1.178 1.950 -1.776
H 1.751 1.061 -0.384
H -0.691 0.568 -2.090

Vibrational wavenumbers, cm⁻¹: 64, 111, 124, 192, 222, 270, 297, 339, 351, 381, 387, 433, 475, 540, 575, 641, 665, 706, 795, 811, 840, 860, 881, 888, 903, 914, 936, 948, 974, 1006, 1019, 1043, 1054, 1059, 1096, 1108, 1129, 1141, 1144, 1167, 1189, 1206, 1215, 1232, 1243, 1248, 1270, 1283, 1298, 1303, 1315, 1326, 1335, 1342, 1346, 1365, 1372, 1382, 1388, 1402, 1410, 1420, 1425, 1475, 1484, 1492, 1495, 1497, 1506, 1509, 1518, 2915, 2923, 2952, 2973, 3010, 3036, 3037, 3045, 3046, 3067, 3068, 3074, 3082, 3087, 3088, 3105, 3109, 3130, 3529
Zero-point energy: 772 kJ/mol
Entropy at 298.15 K (vibrations below 60 cm^-1 counted as 60): 424.1 J/(mol K)
Rotational constants (GHz): 1.613, 0.607, 0.498

### C1CO[C@@H]2[C@@H](C1)CN[C@H]1CCC[C@H]21, C11H19NO

32
C1CO[C@@H]2[C@@H](C1)CN[C@H]1CCC[C@H]21
C -3.168 -0.477 0.545
C -2.244 -1.448 1.269
O -0.942 -1.485 0.704
C -0.356 -0.194 0.765
C -1.143 0.779 -0.114
C -2.546 0.916 0.455
C -0.350 2.071 -0.244
N 0.946 1.871 -0.927
C 1.353 0.471 -0.985
C 2.837 0.232 -1.212
C 3.054 -1.214 -0.709
C 1.838 -1.541 0.199
C 1.119 -0.203 0.359
H -3.350 -0.854 -0.464
H -4.128 -0.447 1.063
H -2.165 -1.164 2.326
H -2.628 -2.465 1.215
H -0.436 0.158 1.805
H -1.226 0.321 -1.104
H -2.493 1.369 1.450
H -3.161 1.570 -0.166
H -0.172 2.477 0.758
H -0.929 2.821 -0.786
H 0.894 2.250 -1.861
H 0.794 -0.097 -1.745
H 3.143 0.371 -2.248
H 3.390 0.946 -0.601
H 3.994 -1.298 -0.167
H 3.105 -1.914 -1.541
H 2.132 -1.971 1.154
H 1.173 -2.254 -0.283
H 1.664 0.403 1.090

Vibrational wavenumbers, cm⁻¹: 64, 66, 129, 176, 197, 217, 299, 333, 366, 372, 398, 428, 478, 499, 559, 608, 618, 726, 762, 769, 824, 857, 881, 896, 915, 917, 944, 965, 970, 986, 1016, 1040, 1061, 1084, 1110, 1121, 1137, 1150, 1156, 1177, 1187, 1197, 1211, 1217, 1244, 1259, 1270, 1285, 1302, 1314, 1321, 1323, 1332, 1334, 1360, 1369, 1381, 1387, 1397, 1402, 1412, 1418, 1427, 1479, 1485, 1496, 1497, 1505, 1508, 1516, 1524, 2934, 2940, 2978, 2999, 3014, 3017, 3030, 3035, 3050, 3062, 3068, 3073, 3075, 3086, 3092, 3105, 3106, 3125, 3547
Zero-point energy: 771 kJ/mol
Entropy at 298.15 K (vibrations below 60 cm^-1 counted as 60): 432.7 J/(mol K)
Rotational constants (GHz): 1.467, 0.630, 0.471